Calculated conformers (isolated molecules, atoms numbered as in the SMILES, hydrogens last, ±0.1 kcal/mol)

COC(=O)[C@]1(OC)C[C@H](C)SC[C@@H]1N(C)C:

{"conformer": "1", "shape": "C1-O2-C3-O4 5°; O2-C3-C5-O6 -52°; C3-C5-O6-C7 -60°; C12-C13-N14-C15 -39°; C3 on C5 equatorial; O6 on C5 axial; C10 on C9 equatorial; N14 on C13 axial", "delta_e_kcal_per_mol": 0.00}
{"conformer": "2", "shape": "C1-O2-C3-O4 -6°; O2-C3-C5-O6 140°; C3-C5-O6-C7 -63°; C12-C13-N14-C15 87°; C3 on C5 equatorial; O6 on C5 axial; C10 on C9 equatorial; N14 on C13 axial", "delta_e_kcal_per_mol": 0.66}
{"conformer": "3", "shape": "C1-O2-C3-O4 2°; O2-C3-C5-O6 -55°; C3-C5-O6-C7 -57°; C12-C13-N14-C15 160°; C3 on C5 equatorial; O6 on C5 axial; C10 on C9 equatorial; N14 on C13 axial", "delta_e_kcal_per_mol": 1.13}
{"conformer": "4", "shape": "C1-O2-C3-O4 -2°; O2-C3-C5-O6 107°; C3-C5-O6-C7 66°; C12-C13-N14-C15 102°; C3 on C5 equatorial; O6 on C5 axial; C10 on C9 equatorial; N14 on C13 axial", "delta_e_kcal_per_mol": 1.85}
{"conformer": "5", "shape": "C1-O2-C3-O4 -9°; O2-C3-C5-O6 174°; C3-C5-O6-C7 -68°; C12-C13-N14-C15 37°", "delta_e_kcal_per_mol": 1.97}

COC(=O)[C@]1(OC)C[C@@H](C)SC[C@H]1N(C)C:

{"conformer": "1", "shape": "C1-O2-C3-O4 6°; O2-C3-C5-O6 -9°; C3-C5-O6-C7 -66°; C12-C13-N14-C15 -80°; C3 on C5 equatorial; O6 on C5 axial; C10 on C9 axial; N14 on C13 equatorial", "delta_e_kcal_per_mol": 0.00}
{"conformer": "2", "shape": "C1-O2-C3-O4 -1°; O2-C3-C5-O6 175°; C3-C5-O6-C7 -63°; C12-C13-N14-C15 -151°; C3 on C5 equatorial; O6 on C5 axial; C10 on C9 axial; N14 on C13 equatorial", "delta_e_kcal_per_mol": 1.84}
{"conformer": "3", "shape": "C1-O2-C3-O4 3°; O2-C3-C5-O6 -8°; C3-C5-O6-C7 -71°; C12-C13-N14-C15 -83°", "delta_e_kcal_per_mol": 2.71}
{"conformer": "4", "shape": "C1-O2-C3-O4 5°; O2-C3-C5-O6 -12°; C3-C5-O6-C7 -71°; C12-C13-N14-C15 -79°", "delta_e_kcal_per_mol": 3.19}

NCCOCOCc1ccncc1:

{"conformer": "1", "shape": "H14-N1-C2-C3 176°; N1-C2-C3-O4 61°; C2-C3-O4-C5 -175°; C3-O4-C5-O6 63°; O4-C5-O6-C7 58°", "delta_e_kcal_per_mol": 0.00}
{"conformer": "2", "shape": "H14-N1-C2-C3 175°; N1-C2-C3-O4 -62°; C2-C3-O4-C5 -87°; C3-O4-C5-O6 -69°; O4-C5-O6-C7 -63°", "delta_e_kcal_per_mol": 1.52}
{"conformer": "3", "shape": "H14-N1-C2-C3 -168°; N1-C2-C3-O4 -77°; C2-C3-O4-C5 77°; C3-O4-C5-O6 -91°; O4-C5-O6-C7 -63°; hydrogen bond N1-H···O6 2.12 Å", "delta_e_kcal_per_mol": 1.66}
{"conformer": "4", "shape": "H14-N1-C2-C3 55°; N1-C2-C3-O4 -61°; C2-C3-O4-C5 -102°; C3-O4-C5-O6 69°; O4-C5-O6-C7 66°", "delta_e_kcal_per_mol": 1.69}
{"conformer": "5", "shape": "H14-N1-C2-C3 -65°; N1-C2-C3-O4 -59°; C2-C3-O4-C5 -85°; C3-O4-C5-O6 -67°; O4-C5-O6-C7 -64°", "delta_e_kcal_per_mol": 1.76}

CC(C)(C)[C@H]1CC[C@H](S(N)(=O)=O)[C@](F)(/C=N/c2ccccc2)C1:

{"conformer": "1", "shape": "C1-C2-C5-C6 59°; C7-C8-S9-N10 -167°; C8-S9-N10-H39 -67°; C8-C13-C15-N16 109°; C15-N16-C17-C18 -132°; C2 on C5 equatorial; S9 on C8 equatorial; F14 on C13 equatorial; C15 on C13 axial; hydrogen bond N10-H···N16 2.25 Å", "delta_e_kcal_per_mol": 0.00}
{"conformer": "2", "shape": "C1-C2-C5-C6 -64°; C7-C8-S9-N10 -167°; C8-S9-N10-H39 60°; C8-C13-C15-N16 97°; C15-N16-C17-C18 -51°; C2 on C5 equatorial; S9 on C8 equatorial; F14 on C13 equatorial; C15 on C13 axial; hydrogen bond N10-H···N16 2.14 Å", "delta_e_kcal_per_mol": 0.83}
{"conformer": "3", "shape": "C1-C2-C5-C6 175°; C7-C8-S9-N10 160°; C8-S9-N10-H39 -144°; C8-C13-C15-N16 -82°; C15-N16-C17-C18 -44°; C2 on C5 equatorial; S9 on C8 equatorial; F14 on C13 equatorial; C15 on C13 axial", "delta_e_kcal_per_mol": 1.18}
{"conformer": "4", "shape": "C1-C2-C5-C6 -63°; C7-C8-S9-N10 65°; C8-S9-N10-H39 117°; C8-C13-C15-N16 -104°; C15-N16-C17-C18 -43°; C2 on C5 equatorial; S9 on C8 equatorial; F14 on C13 equatorial; C15 on C13 axial", "delta_e_kcal_per_mol": 1.90}
{"conformer": "5", "shape": "C1-C2-C5-C6 59°; C7-C8-S9-N10 -42°; C8-S9-N10-H39 120°; C8-C13-C15-N16 -67°; C15-N16-C17-C18 -137°; C2 on C5 equatorial; S9 on C8 equatorial; F14 on C13 equatorial; C15 on C13 axial", "delta_e_kcal_per_mol": 4.00}

CC(C)(C)[C@H]1CC[C@H](S(N)(=O)=O)[C@@](F)(/C=N\c2ccccc2)C1:

{"conformer": "1", "shape": "C1-C2-C5-C6 -59°; C7-C8-S9-N10 -51°; C8-S9-N10-H39 -94°; C8-C13-C15-N16 62°; C15-N16-C17-C18 -87°; C2 on C5 equatorial; S9 on C8 equatorial; F14 on C13 axial; C15 on C13 equatorial", "delta_e_kcal_per_mol": 0.00}
{"conformer": "2", "shape": "C1-C2-C5-C6 -61°; C7-C8-S9-N10 72°; C8-S9-N10-H39 113°; C8-C13-C15-N16 64°; C15-N16-C17-C18 99°; C2 on C5 equatorial; S9 on C8 equatorial; F14 on C13 axial; C15 on C13 equatorial", "delta_e_kcal_per_mol": 1.52}
{"conformer": "3", "shape": "C1-C2-C5-C6 59°; C7-C8-S9-N10 75°; C8-S9-N10-H39 104°; C8-C13-C15-N16 56°; C15-N16-C17-C18 -94°; C2 on C5 equatorial; S9 on C8 equatorial; F14 on C13 axial; C15 on C13 equatorial", "delta_e_kcal_per_mol": 1.60}
{"conformer": "4", "shape": "C1-C2-C5-C6 -60°; C7-C8-S9-N10 -60°; C8-S9-N10-H39 -88°; C8-C13-C15-N16 -126°; C15-N16-C17-C18 91°; C2 on C5 equatorial; S9 on C8 equatorial; F14 on C13 axial; C15 on C13 equatorial", "delta_e_kcal_per_mol": 1.75}

C(=N/c1cncnc1)/c1ccoc1:

{"conformer": "1", "shape": "C1-N2-C3-C4 -92°; N2-C1-C9-C10 0°", "delta_e_kcal_per_mol": 0.00}
{"conformer": "2", "shape": "C1-N2-C3-C4 -91°; N2-C1-C9-C10 -180°", "delta_e_kcal_per_mol": 0.45}